Conformers, calculated (gas phase, atoms numbered as in the SMILES, hydrogens last, ±0.1 kcal/mol)

C=C[C@@H](O/C=C/CC)C(N)=O

conformer: shape | relative energy (kcal/mol)
- 1: C1-C2-C3-O4 3°; C2-C3-O4-C5 -163°; C3-O4-C5-C6 -7°; C5-C6-C7-C8 119°; C2-C3-C9-N10 -95° | 0.00
- 2: C1-C2-C3-O4 3°; C2-C3-O4-C5 -163°; C3-O4-C5-C6 -7°; C5-C6-C7-C8 -116°; C2-C3-C9-N10 -96° | 0.05
- 3: C1-C2-C3-O4 1°; C2-C3-O4-C5 -86°; C3-O4-C5-C6 10°; C5-C6-C7-C8 117°; C2-C3-C9-N10 -120° | 0.37
- 4: C1-C2-C3-O4 133°; C2-C3-O4-C5 -166°; C3-O4-C5-C6 -6°; C5-C6-C7-C8 -118°; C2-C3-C9-N10 -86° | 0.82
- 5: C1-C2-C3-O4 1°; C2-C3-O4-C5 -81°; C3-O4-C5-C6 170°; C5-C6-C7-C8 118°; C2-C3-C9-N10 -122° | 0.96

C=C[C@@H](O/C=C\CC)C(N)=O

- 1: C1-C2-C3-O4 5°; C2-C3-O4-C5 -158°; C3-O4-C5-C6 -162°; C5-C6-C7-C8 -117°; C2-C3-C9-N10 -109° | 0.00
- 2: C1-C2-C3-O4 128°; C2-C3-O4-C5 -70°; C3-O4-C5-C6 165°; C5-C6-C7-C8 110°; C2-C3-C9-N10 -110° | 0.99
- 3: C1-C2-C3-O4 -139°; C2-C3-O4-C5 -159°; C3-O4-C5-C6 -160°; C5-C6-C7-C8 -116°; C2-C3-C9-N10 -100° | 1.05
- 4: C1-C2-C3-O4 16°; C2-C3-O4-C5 63°; C3-O4-C5-C6 179°; C5-C6-C7-C8 117°; C2-C3-C9-N10 -150° | 1.51
- 5: C1-C2-C3-O4 3°; C2-C3-O4-C5 -161°; C3-O4-C5-C6 -170°; C5-C6-C7-C8 -2°; C2-C3-C9-N10 -107° | 2.17

C=C[C@@H](O/C=C/CC)OC(F)(F)F

- 1: C1-C2-C3-O4 128°; C2-C3-O4-C5 -171°; C3-O4-C5-C6 -172°; C5-C6-C7-C8 118°; C2-C3-O9-C10 106° | 0.00
- 2: C1-C2-C3-O4 125°; C2-C3-O4-C5 -164°; C3-O4-C5-C6 -5°; C5-C6-C7-C8 120°; C2-C3-O9-C10 87° | 0.12
- 3: C1-C2-C3-O4 8°; C2-C3-O4-C5 -168°; C3-O4-C5-C6 -179°; C5-C6-C7-C8 118°; C2-C3-O9-C10 106° | 0.19
- 4: C1-C2-C3-O4 129°; C2-C3-O4-C5 -170°; C3-O4-C5-C6 168°; C5-C6-C7-C8 1°; C2-C3-O9-C10 106° | 0.26
- 5: C1-C2-C3-O4 8°; C2-C3-O4-C5 -169°; C3-O4-C5-C6 -168°; C5-C6-C7-C8 -2°; C2-C3-O9-C10 107° | 0.33

C=C[C@@H](O/C=C/CC)Oc1ccccc1

- 1: C1-C2-C3-O4 -134°; C2-C3-O4-C5 63°; C3-O4-C5-C6 177°; C5-C6-C7-C8 118°; C2-C3-O9-C10 165° | 0.00
- 2: C1-C2-C3-O4 -133°; C2-C3-O4-C5 61°; C3-O4-C5-C6 -171°; C5-C6-C7-C8 0°; C2-C3-O9-C10 165° | 0.31
- 3: C1-C2-C3-O4 111°; C2-C3-O4-C5 63°; C3-O4-C5-C6 -158°; C5-C6-C7-C8 117°; C2-C3-O9-C10 165° | 0.76
- 4: C1-C2-C3-O4 17°; C2-C3-O4-C5 -164°; C3-O4-C5-C6 -10°; C5-C6-C7-C8 119°; C2-C3-O9-C10 -55° | 0.79
- 5: C1-C2-C3-O4 -147°; C2-C3-O4-C5 62°; C3-O4-C5-C6 10°; C5-C6-C7-C8 -118°; C2-C3-O9-C10 164° | 1.09

C=C[C@@H](O/C=C\CC)Oc1ccccc1

- 1: C1-C2-C3-O4 16°; C2-C3-O4-C5 69°; C3-O4-C5-C6 176°; C5-C6-C7-C8 122°; C2-C3-O9-C10 164° | 0.00
- 2: C1-C2-C3-O4 19°; C2-C3-O4-C5 -171°; C3-O4-C5-C6 -142°; C5-C6-C7-C8 115°; C2-C3-O9-C10 -71° | 0.28
- 3: C1-C2-C3-O4 116°; C2-C3-O4-C5 -86°; C3-O4-C5-C6 -146°; C5-C6-C7-C8 123°; C2-C3-O9-C10 169° | 0.61
- 4: C1-C2-C3-O4 97°; C2-C3-O4-C5 61°; C3-O4-C5-C6 147°; C5-C6-C7-C8 117°; C2-C3-O9-C10 169° | 1.27
- 5: C1-C2-C3-O4 -127°; C2-C3-O4-C5 -170°; C3-O4-C5-C6 165°; C5-C6-C7-C8 -116°; C2-C3-O9-C10 99° | 1.47

C=C[C@@H](O/C=C\CC)c1ccc(OC)cc1

- 1: C1-C2-C3-O4 -133°; C2-C3-O4-C5 -168°; C3-O4-C5-C6 -150°; C5-C6-C7-C8 118°; C2-C3-C9-C10 100° | 0.00
- 2: C1-C2-C3-O4 -2°; C2-C3-O4-C5 -172°; C3-O4-C5-C6 169°; C5-C6-C7-C8 106°; C2-C3-C9-C10 112° | 0.34
- 3: C1-C2-C3-O4 -6°; C2-C3-O4-C5 -76°; C3-O4-C5-C6 171°; C5-C6-C7-C8 117°; C2-C3-C9-C10 -51° | 0.82
- 4: C1-C2-C3-O4 123°; C2-C3-O4-C5 -68°; C3-O4-C5-C6 -172°; C5-C6-C7-C8 121°; C2-C3-C9-C10 -81° | 0.89